Computed reaction enthalpies from bond strengths (gas phase, 298.15 K, bond dissociation enthalpies in kcal/mol, ±0.5 kcal/mol):

CCC(Cl)C#N + bromine (BrBr) -> hydrogen bromide (Br) + CCC(Cl)(Br)C#N: ΔH -5.2 kcal/mol
  broken: H-C in CCC(Cl)C#N 88.7, Br-Br in bromine (BrBr) 46.0
  formed: H-Br in hydrogen bromide (Br) 87.2, C-Br in CCC(Cl)(Br)C#N 52.7